# Calculated isomers (gas phase, 298.15 K)

## C10H12O2 (±0.5 kcal/mol)

isomer: enthalpy above the lowest of these (kcal/mol)
Cc1ccc([C@H](O)/C=C\O)cc1: 0.0
C/C=C/[C@H](O)Oc1ccccc1: 5.9
OC/C=C/[C@H](O)c1ccccc1: 9.1
CO/C=C/[C@H](O)c1ccccc1: 14.4
C=C[C@H](O)c1ccc(OC)cc1: 15.6
OC/C=C/COc1ccccc1: 16.7
O[C@H](/C=C/c1ccco1)C1CC1: 35.5
CC#C[C@H](C=O)/C=C/CC(C)=O: 46.3

## C11H9FN2O2 (±0.7 kcal/mol)

N#Cc1ccc(/C=N/OC(=O)CCF)cc1: 0.0
N#CC/C=N/OC(=O)Cc1ccc(F)cc1: 3.6

## C4H5N3O (±0.18 kcal/mol)

O/N=C\c1cn[nH]c1: 0.0
O/N=C/c1cn[nH]c1: 1.4

## C6H8F3N3 (±0.5 kcal/mol)

CN(C)c1nc(C(F)(F)F)c[nH]1: 0.0
CN(C)c1cc(C(F)(F)F)[nH]n1: 15.6
CN(C)c1cc(C(F)(F)F)n[nH]1: 16.5

## C9H14O5 (±0.2 kcal/mol)

COC(=O)[C@H]1C[C@@H](C=O)OC[C@@H]1CO: 0.0
COC(=O)[C@H]1C[C@H](C=O)OC[C@@H]1CO: 1.0
COC(=O)[C@H]1C[C@H](C=O)OC[C@H]1CO: 1.4
COC(=O)[C@H]1C[C@@H](C=O)OC[C@H]1CO: 1.6

## C10H15ClNP (±0.6 kcal/mol)

CP(C)[C@H](Cl)CCc1ccncc1: 0.0
CP(C)[C@H](N)Cc1ccc(Cl)cc1: 0.9